Geometry and vibrations, computed (gas phase, Å, at the energy minimum):

O=C(NC[C@@H]1CC[C@@H]2CCC[C@@H]2C1)c1cccc2ccsc12, C19H23NOS

45
C19H23NOS
O -0.225 0.246 -3.222
C -0.960 0.436 -2.267
N -1.403 -0.562 -1.459
C -0.988 -1.941 -1.645
C 0.019 -2.414 -0.598
C -0.597 -2.496 0.796
C 0.405 -3.036 1.813
C 1.714 -2.254 1.818
C 1.630 -0.837 2.413
C 2.729 -0.013 1.702
C 3.381 -0.976 0.689
C 2.310 -2.032 0.421
C 1.260 -1.528 -0.568
C -1.445 1.812 -1.927
C -1.689 2.683 -2.979
C -2.134 3.990 -2.755
C -2.323 4.458 -1.469
C -2.059 3.613 -0.383
C -2.142 3.911 1.019
C -1.779 2.862 1.794
S -1.319 1.468 0.881
C -1.628 2.292 -0.621
H -2.095 -0.346 -0.764
H -1.875 -2.577 -1.622
H -0.550 -1.997 -2.640
H 0.320 -3.426 -0.895
H -1.483 -3.136 0.777
H -0.933 -1.499 1.097
H 0.618 -4.080 1.566
H -0.034 -3.035 2.813
H 2.450 -2.818 2.399
H 0.648 -0.401 2.224
H 1.763 -0.860 3.494
H 2.290 0.843 1.191
H 3.463 0.380 2.403
H 4.256 -1.452 1.136
H 3.709 -0.470 -0.220
H 2.742 -2.959 0.034
H 1.698 -1.454 -1.566
H 0.956 -0.514 -0.289
H -1.516 2.321 -3.982
H -2.324 4.638 -3.599
H -2.659 5.471 -1.293
H -2.451 4.867 1.411
H -1.747 2.818 2.870

Frequencies (harmonic, cm-1): 13, 26, 51, 56, 84, 94, 110, 142, 185, 191, 206, 214, 242, 263, 299, 324, 345, 350, 379, 416, 425, 440, 473, 491, 520, 530, 550, 578, 594, 606, 652, 674, 684, 699, 734, 752, 768, 785, 795, 803, 825, 830, 842, 871, 900, 906, 907, 912, 922, 936, 955, 970, 993, 1000, 1008, 1028, 1041, 1056, 1062, 1066, 1086, 1101, 1112, 1116, 1128, 1160, 1177, 1182, 1202, 1215, 1222, 1239, 1242, 1248, 1274, 1290, 1294, 1302, 1310, 1319, 1328, 1338, 1340, 1343, 1363, 1376, 1377, 1383, 1396, 1399, 1404, 1415, 1417, 1484, 1488, 1490, 1494, 1495, 1496, 1507, 1523, 1546, 1561, 1610, 1634, 1729, 2995, 3010, 3017, 3019, 3024, 3031, 3044, 3046, 3050, 3056, 3060, 3066, 3072, 3084, 3092, 3110, 3120, 3185, 3200, 3211, 3217, 3248, 3629
Zero-point energy: 10.496 eV
Entropy at 298.15 K (vibrations below 60 cm^-1 counted as 60): 587.7 J/(mol K)
Rotational constants (GHz): 0.447, 0.183, 0.157

CC(C)COc1cccc(C(=O)O)c1, C11H14O3

28
C11H14O3
C 1.759 2.901 0.897
C 0.337 2.824 0.360
C 0.131 3.795 -0.795
C 0.004 1.422 -0.106
O 0.098 0.545 1.008
C -0.137 -0.771 0.785
C -0.024 -1.606 1.902
C -0.244 -2.967 1.779
C -0.580 -3.522 0.546
C -0.692 -2.686 -0.557
C -1.047 -3.206 -1.900
O -1.165 -2.529 -2.891
O -1.234 -4.542 -1.918
C -0.473 -1.310 -0.449
H 1.984 3.909 1.247
H 1.908 2.208 1.722
H 2.474 2.653 0.109
H -0.360 3.074 1.164
H 0.807 3.559 -1.620
H -0.890 3.759 -1.174
H 0.338 4.816 -0.479
H 0.708 1.107 -0.884
H -1.007 1.382 -0.521
H 0.239 -1.163 2.852
H -0.152 -3.601 2.649
H -0.753 -4.582 0.444
H -1.456 -4.761 -2.831
H -0.573 -0.707 -1.338

Frequencies (harmonic, cm-1): 39, 44, 62, 78, 146, 157, 179, 217, 244, 248, 254, 314, 374, 402, 426, 437, 483, 529, 535, 604, 615, 639, 696, 747, 772, 822, 854, 899, 926, 929, 938, 945, 974, 994, 997, 1013, 1079, 1103, 1123, 1169, 1178, 1194, 1205, 1214, 1284, 1292, 1311, 1338, 1360, 1381, 1391, 1408, 1420, 1434, 1483, 1495, 1498, 1511, 1516, 1520, 1530, 1640, 1652, 1794, 2998, 3030, 3031, 3038, 3054, 3101, 3106, 3118, 3132, 3193, 3209, 3230, 3233, 3781
Zero-point energy: 6.343 eV
Entropy at 298.15 K (vibrations below 60 cm^-1 counted as 60): 490.4 J/(mol K)
Rotational constants (GHz): 1.273, 0.330, 0.269

COC(=O)[C@@H]1CC[C@@H](C(C)(C)C)C[C@@H]1C#N, C13H21NO2

37
C13H21NO2
C -2.202 -3.064 3.844
O -1.684 -1.969 3.078
C -1.961 -2.029 1.765
O -2.614 -2.904 1.262
C -1.368 -0.850 1.020
C -1.417 -1.064 -0.486
C -0.848 0.140 -1.228
C 0.593 0.443 -0.808
C 1.262 1.580 -1.621
C 2.698 1.791 -1.134
C 1.331 1.177 -3.095
C 0.501 2.901 -1.507
C 0.623 0.676 0.704
C 0.059 -0.517 1.489
C 0.931 -1.690 1.339
N 1.615 -2.614 1.207
H -1.811 -4.003 3.462
H -1.866 -2.892 4.860
H -3.287 -3.079 3.792
H -1.983 0.018 1.281
H -2.444 -1.257 -0.788
H -0.845 -1.962 -0.734
H -1.477 1.013 -1.026
H -0.904 -0.049 -2.299
H 1.188 -0.458 -1.008
H 3.220 2.475 -1.803
H 3.248 0.848 -1.120
H 2.735 2.222 -0.134
H 1.883 1.927 -3.662
H 1.845 0.221 -3.213
H 0.342 1.090 -3.544
H 0.429 3.241 -0.473
H 1.023 3.676 -2.070
H -0.507 2.822 -1.913
H 1.636 0.868 1.053
H 0.016 1.548 0.959
H 0.038 -0.278 2.552

Frequencies (harmonic, cm-1): 25, 34, 49, 80, 95, 131, 146, 164, 192, 219, 225, 231, 259, 268, 278, 315, 319, 342, 371, 386, 392, 432, 442, 467, 482, 532, 589, 626, 692, 764, 790, 812, 827, 892, 909, 925, 945, 950, 957, 960, 995, 1010, 1041, 1050, 1064, 1068, 1108, 1126, 1135, 1186, 1192, 1218, 1219, 1231, 1254, 1261, 1272, 1288, 1295, 1324, 1340, 1343, 1356, 1373, 1394, 1403, 1403, 1408, 1411, 1432, 1479, 1485, 1490, 1492, 1496, 1497, 1499, 1504, 1508, 1515, 1518, 1529, 1799, 2286, 2992, 3022, 3024, 3027, 3029, 3033, 3041, 3048, 3068, 3088, 3097, 3100, 3100, 3104, 3107, 3108, 3112, 3118, 3120, 3153, 3183
Zero-point energy: 8.833 eV
Entropy at 298.15 K (vibrations below 60 cm^-1 counted as 60): 549.9 J/(mol K)
Rotational constants (GHz): 1.160, 0.279, 0.261

CP(C)c1cccc(CCO)c1, C10H15OP

27
C10H15OP
C 0.069 2.173 2.567
P 0.526 0.400 2.730
C -1.163 -0.317 2.857
C 0.922 0.002 0.985
C 2.127 -0.644 0.714
C 2.482 -0.960 -0.596
C 1.633 -0.635 -1.644
C 0.417 0.011 -1.401
C -0.537 0.297 -2.527
C -1.397 -0.924 -2.847
O -2.211 -1.309 -1.755
C 0.079 0.322 -0.086
H 0.952 2.752 2.301
H -0.704 2.339 1.816
H -0.296 2.532 3.530
H -1.102 -1.403 2.803
H -1.584 -0.050 3.827
H -1.831 0.042 2.074
H 2.790 -0.894 1.532
H 3.424 -1.452 -0.797
H 1.912 -0.878 -2.662
H -1.195 1.125 -2.260
H 0.014 0.581 -3.425
H -0.755 -1.753 -3.162
H -2.080 -0.695 -3.662
H -1.633 -1.492 -1.009
H -0.861 0.830 0.097

Frequencies (harmonic, cm-1): 27, 39, 79, 106, 140, 174, 200, 206, 243, 258, 271, 318, 350, 364, 419, 433, 464, 524, 614, 678, 702, 719, 723, 804, 828, 832, 875, 887, 918, 922, 939, 967, 972, 1001, 1015, 1051, 1092, 1103, 1134, 1187, 1200, 1225, 1240, 1309, 1316, 1328, 1346, 1361, 1386, 1424, 1449, 1465, 1468, 1477, 1480, 1484, 1512, 1517, 1620, 1640, 3011, 3028, 3031, 3044, 3097, 3106, 3115, 3116, 3128, 3129, 3158, 3168, 3179, 3198, 3808
Zero-point energy: 6.208 eV
Entropy at 298.15 K (vibrations below 60 cm^-1 counted as 60): 478.2 J/(mol K)
Rotational constants (GHz): 1.187, 0.518, 0.424

CO[C@@]1(NC(C)=O)C[C@@H]1C(C)(C)C, C10H19NO2

32
C10H19NO2
C 2.805 -0.882 -0.277
O 2.281 0.302 0.296
C 0.886 0.268 0.414
N 0.374 -0.688 1.327
C 0.527 -0.644 2.694
C 1.036 0.647 3.277
O 0.232 -1.607 3.375
C 0.252 1.613 0.294
C 0.120 0.610 -0.834
C -1.204 0.023 -1.307
C -2.310 0.055 -0.254
C -0.972 -1.415 -1.774
C -1.661 0.862 -2.503
H 2.617 -1.748 0.359
H 2.370 -1.061 -1.265
H 3.876 -0.737 -0.375
H 0.118 -1.599 0.984
H 1.246 0.480 4.328
H 1.929 0.987 2.757
H 0.276 1.422 3.181
H -0.623 1.790 0.901
H 0.916 2.452 0.157
H 0.801 0.804 -1.657
H -2.561 1.081 0.018
H -3.209 -0.405 -0.665
H -2.038 -0.482 0.652
H -0.172 -1.458 -2.515
H -0.700 -2.071 -0.947
H -1.877 -1.819 -2.231
H -1.790 1.906 -2.214
H -2.614 0.494 -2.885
H -0.932 0.821 -3.313

Frequencies (harmonic, cm-1): 48, 61, 72, 94, 126, 134, 158, 180, 220, 224, 241, 265, 287, 298, 321, 359, 370, 376, 436, 477, 505, 517, 539, 570, 627, 653, 730, 782, 865, 867, 943, 950, 954, 961, 976, 992, 1036, 1046, 1065, 1066, 1080, 1087, 1124, 1137, 1184, 1204, 1232, 1256, 1259, 1307, 1340, 1354, 1400, 1400, 1410, 1416, 1433, 1457, 1474, 1481, 1486, 1488, 1493, 1495, 1498, 1506, 1512, 1512, 1520, 1528, 1763, 3010, 3023, 3026, 3039, 3059, 3075, 3099, 3101, 3104, 3105, 3109, 3133, 3135, 3135, 3149, 3152, 3176, 3249, 3605
Zero-point energy: 7.669 eV
Entropy at 298.15 K (vibrations below 60 cm^-1 counted as 60): 511.5 J/(mol K)
Rotational constants (GHz): 1.119, 0.557, 0.489